## Geometry, calculated (isolated molecules, Å, at the energy minimum)

19
C4H9BClNO3
H -3.13 0.59 -2.22
H 1.44 -2.64 0.94
O -2.17 1.24 -0.13
C 0.49 -0.37 -0.05
H 0.58 1.45 -1.16
B -1.50 0.72 -1.20
C 1.61 1.25 1.17
Cl 0.31 2.42 1.67
C 0.07 0.49 -1.20
H 2.05 1.68 0.27
H 0.34 -0.01 -2.13
O -2.20 0.39 -2.31
N 1.12 -0.08 1.02
C 0.36 -2.56 0.81
H -1.60 1.51 0.59
H -0.06 -3.50 0.48
H 2.33 1.28 1.98
O 0.06 -1.63 -0.24
H -0.09 -2.24 1.74
SMILES: CO/C(CB(O)O)=N/CCl

21
C4H11BN2O3
H -2.50 2.15 0.33
H -1.37 -2.37 0.10
N -0.61 -2.19 -0.53
C -0.95 -1.03 -1.36
O 1.70 -1.42 0.83
H -1.85 -1.20 -1.96
C 1.20 0.77 -0.49
H 1.61 1.78 -0.47
H 0.88 -1.74 0.39
C -0.25 0.84 -0.14
H -0.12 -0.86 -2.05
N -1.22 0.09 -0.50
C -1.82 2.00 1.17
B 2.04 -0.15 0.50
O -0.48 1.86 0.71
H 1.33 0.38 -1.50
H -0.51 -3.02 -1.11
H 3.65 -0.26 1.56
H -1.81 2.87 1.81
O 3.20 0.38 1.01
H -2.14 1.11 1.71
SMILES: CO/C(CB(O)O)=N/CN

21
C4H11BN2O3
O -0.23 -1.31 1.11
C -0.01 -1.21 2.51
H -0.14 -1.37 -3.36
H 0.18 1.28 -1.60
H -0.67 -0.47 2.96
N -0.99 -1.61 -2.86
H -1.67 -0.89 -3.09
H 1.03 -0.96 2.73
C 0.49 1.04 0.92
O 1.18 3.41 0.49
O 0.50 2.19 -1.41
H -0.21 1.37 1.70
H 1.31 4.09 -0.17
H -0.24 -2.19 2.91
C -0.74 -1.62 -1.44
B 0.73 2.26 -0.08
C -0.02 -0.23 0.31
H 1.42 0.85 1.45
H -0.01 -2.40 -1.22
H -1.66 -1.88 -0.93
N -0.24 -0.34 -0.94
SMILES: CO/C(CB(O)O)=N\CN

29
C10H13BClNO3
H 2.99 1.53 -1.29
H -3.97 -0.33 1.55
H 0.22 1.98 0.30
H 4.34 0.41 -1.66
H -0.36 -1.85 -0.89
N 0.67 0.51 -1.80
H -1.21 -0.38 -2.22
O 2.61 -0.51 -1.22
H 1.25 -2.57 -0.95
C -0.79 0.53 -1.78
H 2.59 -0.82 0.90
H -3.05 -0.58 -0.74
C 0.68 -1.70 -0.61
Cl -3.02 1.12 3.79
O -0.19 -2.07 1.74
H 0.00 -1.98 2.67
C -1.21 1.62 1.85
C 1.25 -0.49 -1.28
H -0.71 2.23 2.58
C -1.36 0.69 -0.38
C 3.28 0.61 -1.80
C -0.70 1.48 0.56
C -2.39 0.97 2.18
C -3.06 0.18 1.26
O 1.94 -1.10 1.56
H -1.11 1.36 -2.40
C -2.54 0.05 -0.02
H 3.03 0.69 -2.85
B 0.82 -1.60 0.97
SMILES: CO/C(CB(O)O)=N/Cc1ccc(Cl)cc1

26
C8H12BNO3S
H -0.59 -4.43 0.51
C -1.90 -1.34 0.65
H 3.10 2.03 1.21
H -1.25 1.00 1.81
C -1.93 -2.71 0.25
H -0.35 2.67 -1.04
C -0.40 0.32 1.94
C 3.10 1.50 0.26
H -1.58 -0.19 -3.27
H -0.21 0.24 3.01
O 0.67 0.34 -2.64
H 1.45 0.70 -2.20
H 3.90 1.86 -0.38
C -0.83 -3.39 0.68
N 0.82 0.81 1.32
S 0.24 -2.39 1.57
C -0.43 1.64 -0.69
H 3.22 0.43 0.46
H -2.72 -3.15 -0.33
B -0.46 0.72 -1.99
O 1.89 1.74 -0.45
C -0.79 -1.02 1.38
H -2.67 -0.62 0.40
C 0.75 1.36 0.18
H -1.36 1.55 -0.14
O -1.67 0.33 -2.47
SMILES: CO/C(CB(O)O)=N/Cc1cccs1